**Reaction enthalpies from bond strengths, calculated (gas phase, 298.15 K, bond dissociation enthalpies in kJ/mol, ±2 kJ/mol)**

CC(=O)NCOC(=O)C(N)C1CC1 + N (ammonia) -> NC(N)C1CC1 + CC(=O)NCOC=O: ΔH 47.4 kJ/mol
  broken: C-C in CC(=O)NCOC(=O)C(N)C1CC1 360.2, N-H in N (ammonia) 448.6
  formed: C-N in NC(N)C1CC1 345.6, C-H in CC(=O)NCOC=O 415.8

CC(=O)NCOC(=O)C(N)Cc1ccccc1 + Cl (hydrogen chloride) -> CC(=O)Cl (acetyl chloride) + NCOC(=O)C(N)Cc1ccccc1: ΔH 58.3 kJ/mol
  broken: C-N in CC(=O)NCOC(=O)C(N)Cc1ccccc1 411.1, Cl-H in Cl (hydrogen chloride) 431.1
  formed: C-Cl in CC(=O)Cl (acetyl chloride) 352.4, N-H in NCOC(=O)C(N)Cc1ccccc1 431.5

CC(=O)NCOC(=O)C(N)Cl + [H][H] (hydrogen) -> CC(=O)NCOC(=O)CN + Cl (hydrogen chloride): ΔH -50.0 kJ/mol
  broken: C-Cl in CC(=O)NCOC(=O)C(N)Cl 276.5, H-H in [H][H] (hydrogen) 435.4
  formed: C-H in CC(=O)NCOC(=O)CN 330.8, Cl-H in Cl (hydrogen chloride) 431.1

CC(=O)NCOC(=O)C(N)N(C)C + [H][H] (hydrogen) -> CN(C)CN + CC(=O)NCOC=O: ΔH -6.1 kJ/mol
  broken: C-C in CC(=O)NCOC(=O)C(N)N(C)C 359.9, H-H in [H][H] (hydrogen) 435.4
  formed: C-H in CN(C)CN 385.6, C-H in CC(=O)NCOC=O 415.8